Computed bond dissociation enthalpies (gas phase, 298.15 K, machine-learned potential, ±0.02 eV)

**COC(=O)CC(=O)N=CC=O**

bond: radicals formed, bond dissociation enthalpy (eV)
- C-C: [CH2]C(=O)OC + O=[C]N=CC=O, 2.529
- C-N: COC(=O)C[C]=O + [N]=CC=O, 3.361
- C-C: [CH]=NC(=O)CC(=O)OC + [CH]=O, 3.633
- C-C: CO[C]=O + [CH2]C(=O)N=CC=O, 3.784
- C-O: [CH3] + [O]C(=O)CC(=O)N=CC=O, 3.918
- C-H: COC(=O)CC(=O)N=C[C]=O + [H], 4.036
- C-H: COC(=O)[CH]C(=O)N=CC=O + [H], 4.144
- C-H: COC(=O)CC(=O)N=[C]C=O + [H], 4.271
- C-H: [CH2]OC(=O)CC(=O)N=CC=O + [H], 4.344
- C-O: C[O] + O=[C]CC(=O)N=CC=O, 4.398

**COC(=O)CC(=O)N=C[SiH3]**

- C-C: [CH2]C(=O)OC + O=[C]N=C[SiH3], 2.688
- C-N: COC(=O)C[C]=O + [N]=C[SiH3], 3.102
- C-Si: [CH]=NC(=O)CC(=O)OC + [SiH3], 3.639
- C-C: CO[C]=O + [CH2]C(=O)N=C[SiH3], 3.757
- C-O: [CH3] + [O]C(=O)CC(=O)N=C[SiH3], 3.897
- Si-H: COC(=O)CC(=O)N=C[SiH2] + [H], 3.903
- C-H: COC(=O)CC(=O)N=[C][SiH3] + [H], 3.974
- C-H: COC(=O)[CH]C(=O)N=C[SiH3] + [H], 4.140
- C-H: [CH2]OC(=O)CC(=O)N=C[SiH3] + [H], 4.338
- C-O: C[O] + O=[C]CC(=O)N=C[SiH3], 4.392

**COC=NC(=O)Cc1ccc(C#N)cc1**

- C-C: COC=N[C]=O + [CH2]c1ccc(C#N)cc1, 3.154
- C-O: [CH3] + N#Cc1ccc(CC(=O)N=C[O])cc1, 3.444
- C-H: COC=NC(=O)[CH]c1ccc(C#N)cc1 + [H], 3.631
- C-N: COC=[N] + N#Cc1ccc(C[C]=O)cc1, 3.758
- C-C: [CH2]C(=O)N=COC + N#Cc1cc[c]cc1, 4.251
- C-H: [CH2]OC=NC(=O)Cc1ccc(C#N)cc1 + [H], 4.338
- C-O: C[O] + [CH]=NC(=O)Cc1ccc(C#N)cc1, 4.440
- C-H: CO[C]=NC(=O)Cc1ccc(C#N)cc1 + [H], 4.578
- C-H: COC=NC(=O)Cc1[c]cc(C#N)cc1 + [H], 4.929
- C-H: COC=NC(=O)Cc1c[c]c(C#N)cc1 + [H], 4.965
- C-C: COC=NC(=O)Cc1cc[c]cc1 + [C]#N, 5.811

**COC=NC(C)=O**

- C-O: [CH3] + CC(=O)N=C[O], 3.396
- C-N: COC=[N] + C[C]=O, 3.688
- C-C: COC=N[C]=O + [CH3], 3.736
- C-H: [CH2]C(=O)N=COC + [H], 4.184
- C-H: [CH2]OC=NC(C)=O + [H], 4.311
- C-O: C[O] + [CH]=NC(C)=O, 4.383
- C-H: CO[C]=NC(C)=O + [H], 4.571